**Computed conformers of Cl[C@H]1CC[C@@H]2CCCC[C@@H]2C1 (isolated molecules, atoms numbered as in the SMILES, hydrogens last, machine-learned potential, ±0.4 kJ/mol)**

conformer	shape	relative energy (kJ/mol)
1	Cl1 on C2 equatorial; C6 on C5 equatorial; C9 on C10 axial; C4 on C5 axial; C11 on C10 equatorial	0.0
2	Cl1 on C2 axial; C6 on C5 axial; C9 on C10 equatorial; C4 on C5 equatorial; C11 on C10 axial	0.9
3	differs in other angles	23.9
4	differs in other angles	24.7
5	differs in other angles	27.9